Electron affinities of radicals, computed (gas phase, 298.15 K, machine-learned potential, ±1.9 kJ/mol)

{"radical": "C#CC1CC[N]C1", "anion": "C#CC1CC[N-]C1", "electron_affinity_kj_per_mol": 88}
{"radical": "C#CC1CCN([S])C1", "anion": "C#CC1CCN([S-])C1", "electron_affinity_kj_per_mol": 137}
{"radical": "[C]#CC1CCNC1", "anion": "[C-]#CC1CCNC1", "electron_affinity_kj_per_mol": 295}
{"radical": "[C]#CC1CCN(S)C1", "anion": "[C-]#CC1CCN(S)C1", "electron_affinity_kj_per_mol": 302}